# Deprotonation enthalpies (computed, isolated molecules, 298.15 K, machine-learned potential, ±2 kJ/mol)

## Nc1ccc(C=C=CCF)cc1

ion formed	atom	deprotonation enthalpy (kJ/mol)
[NH-]c1ccc(C=C=CCF)cc1	N	1496

## O=C(O)CC=C=CF

ion formed	atom	deprotonation enthalpy (kJ/mol)
O=C([O-])CC=C=CF	O	1408
O=C(O)[CH-]C=C=CF	C	1435